**Calculated enthalpies of isomers (gas phase, 298.15 K)**

C6H13NO4S (±0.02 eV):

| isomer | ΔH relative to the lowest isomer listed (eV) |
| --- | --- |
| C[C@H]1CC[C@@H](OCS(N)(=O)=O)O1 | 0.000 |
| CS(=O)(=O)[C@]1(NO)CCCOC1 | 1.623 |
| CCO[C@]1(NO)C[C@H]1S(C)(=O)=O | 2.590 |

C5H10BrClN2O2S (±0.01 eV):

| isomer | ΔH relative to the lowest isomer listed (eV) |
| --- | --- |
| NS(=O)(=O)[C@@]1(NCBr)C[C@H](Cl)C1 | 0.000 |
| NS(=O)(=O)[C@@]1(NCBr)C[C@@H](Cl)C1 | 0.012 |

C16H28N4S2 (±0.014 eV):

| isomer | ΔH relative to the lowest isomer listed (eV) |
| --- | --- |
| C1C[C@]2(/N=N/[C@@H]3CC[C@@H]4CCSCC[C@H]4S3)NCC[C@@H]2CN1 | 0.000 |
| C1C[C@]2(/N=N/[C@H]3CC[C@@H]4CCSCC[C@H]4S3)NCC[C@@H]2CN1 | 0.068 |
| C1C[C@]2(/N=N/[C@H]3CC[C@@H]4CCSCC[C@@H]4S3)NCC[C@@H]2CN1 | 0.131 |

C12H23NO (±0.01 eV):

| isomer | ΔH relative to the lowest isomer listed (eV) |
| --- | --- |
| C=C[C@H](OC/C=C/N(C)C)C(C)(C)C | 0.000 |
| C=C[C@H](OC/C=C\N(C)C)C(C)(C)C | 0.219 |

C7H5F3O2 (±0.02 eV):

| isomer | ΔH relative to the lowest isomer listed (eV) |
| --- | --- |
| Oc1ccc(C(F)(F)F)cc1O | 0.000 |
| Oc1ccccc1OC(F)(F)F | 0.193 |
| Oc1cccc(OC(F)(F)F)c1 | 0.216 |
| Oc1ccc(OC(F)(F)F)cc1 | 0.260 |
| CC(=O)c1ccc(C(F)(F)F)o1 | 0.800 |

C11H16N2O2S (±0.011 eV):

| isomer | ΔH relative to the lowest isomer listed (eV) |
| --- | --- |
| CO/C(C[S@](C)=O)=N/Cc1ccc(N)cc1 | 0.000 |
| CO/C(C[S@](C)=O)=N\Cc1ccc(N)cc1 | 0.116 |

C4H8N2O (±0.007 eV):

| isomer | ΔH relative to the lowest isomer listed (eV) |
| --- | --- |
| CCC(=O)/N=C\N | 0.000 |
| CCC(=O)/N=C/N | 0.053 |

C12H18N2O3S (±0.03 eV):

| isomer | ΔH relative to the lowest isomer listed (eV) |
| --- | --- |
| CN(C)c1cccc(NS(=O)(=O)[C@H]2CCCO2)c1 | 0.000 |
| CCOc1ccoc1N(C)[C@H]1SC[C@@H]1C(=O)NC | 0.780 |